**Computed reaction thermochemistry (isolated molecules, 298.15 K, from a machine-learned potential, ±2 kJ/mol)**

| reaction | type | ΔH (kJ/mol) | Gibbs energy of reaction (kJ/mol) |
| --- | --- | --- | --- |
| O=C(O)COS(=O)(=O)O + C → CC(=O)O + COS(=O)(=O)O | exchange of groups with methane | 16.2 | -0.2 |
| O=C(O)COS(=O)(=O)O + C → CCOS(=O)(=O)O + O=CO | exchange of groups with methane | 32.7 | 18.7 |
| O=C(O)COS(=O)(=O)O + CO → COC(=O)COS(=O)(=O)O + O | esterification with methanol | -25.3 | -19.9 |
| O=C(O)COS(=O)(=O)O → COS(=O)(=O)O + O=C=O | loss of carbon dioxide | -21.9 | -71.7 |
| O=C(O)COS(=O)(=O)O + O → O=C(O)CO + O=S(=O)(O)O | hydrolysis of the sulfonate or sulfate | 19.4 | 9.8 |
| O=C(O)COS(=O)(=O)O + CN → CNC(=O)COS(=O)(=O)O + O | condensation of the acid with methylamine | -41.4 | -38.8 |
| O=C(O)COS(=O)(=O)O + ClCl → O=C(O)C(Cl)OS(=O)(=O)O + Cl | chlorination of a saturated carbon | -93.9 | -91.2 |
| C#CCC(CBr)=NC + [H][H] → C=CCC(CBr)=NC | hydrogenation of the C#C bond to C=C | -173.1 | -134.6 |
| C#CCC(CBr)=NC + N → C#CCC(CN)=NC + Br | exchange of bromine for amino | 17.1 | 18.5 |
| C#CCC(CBr)=NC + Cl → C#CCC(CCl)=NC + Br | exchange of bromine for chlorine | 11.1 | 10.7 |
| C#CCC(CBr)=NC + C → C#CCC=NC + CCBr | exchange of groups with methane | 14.2 | 6.7 |
| C#CCC(CBr)=NC + ClCl → C#CC(Cl)C(CBr)=NC + Cl | chlorination of a saturated carbon | -104.8 | -100.4 |
| C#CCC(CBr)=NC + C → C#CCC(C)=NC + CBr | exchange of groups with methane | 9.3 | 2.6 |
| C#CCC(CBr)=NC + [H][H] → C#CCC(CBr)NC | hydrogenation of the C=N bond | -97.1 | -57.8 |
| SCOCCl + O → OCOCS + Cl | exchange of chlorine for hydroxyl | 4.4 | 6.8 |
| SCOCCl + ClCl → SC(Cl)OCCl + Cl | chlorination of a saturated carbon | -113.8 | -111.7 |
| SCOCCl + ClCl → SCOC(Cl)Cl + Cl | chlorination of a saturated carbon | -108.2 | -106.3 |